Computed isomers (isolated molecules, 298.15 K)

**C11H11F3OS (±0.3 kcal/mol)**

isomer: relative enthalpy (kcal/mol)
CS[C@H](O)/C=C/c1ccc(C(F)(F)F)cc1: 0.0
CS[C@H](O)/C=C\c1ccc(C(F)(F)F)cc1: 2.5

**C10H8BrNS (±0.6 kcal/mol)**

CSc1ccc2ccc(Br)cc2n1: 0.0
CSc1ccc2ccc(Br)nc2c1: 2.0
Nc1ccc(-c2ccc(Br)s2)cc1: 8.2
Brc1csc(Cc2ccccc2)n1: 9.3
Brc1nc(Cc2ccccc2)cs1: 9.9